Heats of reaction (calculated, isolated molecules, 298.15 K, ±0.04 eV):

| reaction | type | heat of reaction (eV) |
| --- | --- | --- |
| CC(CC=O)c1ccc([N+](=O)[O-])cc1 + CO ⇌ COC(O)CC(C)c1ccc([N+](=O)[O-])cc1 | addition of methanol to the carbonyl group | -0.504 |
| CC(CC=O)c1ccc([N+](=O)[O-])cc1 + ClCl ⇌ CC(c1ccc([N+](=O)[O-])cc1)C(Cl)C=O + Cl | chlorination of a saturated carbon | -1.189 |
| CC(CC=O)c1ccc([N+](=O)[O-])cc1 + ClCl ⇌ CC(CC=O)c1ccc([N+](=O)[O-])cc1Cl + Cl | chlorination of the aromatic ring | -1.190 |
| CC(CC=O)c1ccc([N+](=O)[O-])cc1 + O[N+](=O)[O-] ⇌ CC(CC=O)c1ccc([N+](=O)[O-])cc1[N+](=O)[O-] + O | nitration of the aromatic ring with nitric acid | -1.063 |